Relaxed molecules, computed positions (bohr). Atoms in the order of the SMILES, hydrogens last

{"atoms": ["C", "N", "C", "C", "C", "O", "C", "O", "C", "C", "C", "H", "H", "H", "H", "H", "H", "H", "H", "H", "H", "H", "H", "H", "H", "H"],
 "positions": [[-0.521, -5.338, -1.335], [-1.467, -2.82, -0.794], [-4.203, -2.761, -1.037], [-0.721, -2.031, 1.722], [-1.111, 0.767, 2.147], [-1.771, 1.588, 4.185], [-0.496, 2.585, 0.009], [-1.005, 5.062, 0.801], [2.252, 2.237, -0.733], [3.75, 4.473, -1.607], [4.281, 3.312, 0.935], [-1.069, -5.879, -3.242], [-1.263, -6.762, -0.013], [1.533, -5.351, -1.217], [-5.133, -4.063, 0.291], [-4.911, -0.862, -0.669], [-4.735, -3.287, -2.952], [-1.716, -3.053, 3.232], [1.302, -2.376, 1.958], [-1.679, 2.116, -1.62], [-1.509, 4.924, 2.554], [2.633, 0.449, -1.651], [2.791, 6.272, -1.608], [5.104, 4.176, -3.101], [5.998, 2.241, 1.178], [3.668, 4.374, 2.567]]}

Bonds of each atom but hydrogen, with their lengths:
C1: N2 2.744, H12 2.057, H13 2.080, H14 2.057
N2: C1 2.744, C3 2.747, C4 2.740
C3: N2 2.747, H15 2.079, H16 2.060, H17 2.056
C4: N2 2.740, C5 2.857, H18 2.077, H19 2.066
C5: C4 2.857, O6 2.294, C7 2.873
O6: C5 2.294
C7: C5 2.873, O8 2.650, C9 2.868, H20 2.067
O8: C7 2.650, H21 1.829
C9: C7 2.868, C10 2.830, C11 2.838, H22 2.046
C10: C9 2.830, C11 2.845, H23 2.039, H24 2.038
C11: C9 2.838, C10 2.845, H25 2.038, H26 2.041

Double bond: C5=O6

SMILES: CN(C)CC(=O)[C@@H](O)C1CC1

{"atoms": ["O", "C", "O", "C", "C", "C", "O", "O", "C", "S", "H", "H", "H", "H", "H", "H"],
 "positions": [[5.666, 0.332, 5.222], [4.043, -0.099, 3.682], [3.683, -2.398, 2.756], [2.411, 2.063, 2.836], [0.594, 2.292, 1.082], [-0.422, 0.337, -0.625], [0.109, -1.9, -0.641], [-2.075, 1.347, -2.233], [-3.22, -0.402, -3.973], [-5.706, -2.254, -2.608], [2.327, -2.408, 1.493], [2.89, 3.748, 3.887], [-0.268, 4.126, 0.832], [-1.772, -1.609, -4.773], [-4.067, 0.782, -5.413], [-4.191, -3.959, -1.524]]}

Bonds of each atom but hydrogen, with their lengths:
O1: C2 2.278
C2: O1 2.278, O3 2.504, C4 2.838
O3: C2 2.504, H11 1.853
C4: C2 2.838, C5 2.536, H12 2.043
C5: C4 2.536, C6 2.787, H13 2.042
C6: C5 2.787, O7 2.299, O8 2.518
O7: C6 2.299
O8: C6 2.518, C9 2.720
C9: O8 2.720, S10 3.387, H14 2.048, H15 2.048
S10: C9 3.387, H16 2.525

Double bonds: O1=C2, C4=C5, C6=O7

SMILES: O=C(O)/C=C\C(=O)OCS

{"atoms": ["C", "C", "O", "C", "C", "C", "C", "N", "H", "H", "H", "H", "H", "H", "H", "H", "H"],
 "positions": [[-5.27, 3.409, -0.3], [-2.779, 2.129, 0.257], [-1.56, 2.685, 2.135], [-1.978, 0.217, -1.596], [0.148, -1.201, -1.455], [2.054, -1.155, 0.47], [4.075, -2.704, 0.302], [5.946, -2.922, 2.084], [-6.778, 2.007, -0.378], [-5.196, 4.327, -2.144], [-5.678, 4.792, 1.156], [-3.224, -0.066, -3.194], [0.466, -2.539, -2.98], [1.837, 0.132, 2.039], [4.262, -3.98, -1.289], [6.053, -1.544, 3.386], [7.624, -3.585, 1.509]]}

Bonds of each atom but hydrogen, with their lengths:
C1: C2 2.855, H9 2.061, H10 2.061, H11 2.049
C2: C1 2.855, O3 2.307, C4 2.780
O3: C2 2.307
C4: C2 2.780, C5 2.559, H12 2.046
C5: C4 2.559, C6 2.709, H13 2.054
C6: C5 2.709, C7 2.552, H14 2.041
C7: C6 2.552, N8 2.593, H15 2.048
N8: C7 2.593, H16 1.899, H17 1.894

Double bonds: C2=O3, C4=C5, C6=C7

SMILES: CC(=O)/C=C\C=C\N

{"atoms": ["N", "C", "C", "C", "S", "C", "C", "F", "F", "F", "H", "H", "H", "H"],
 "positions": [[-4.32, -1.628, -3.408], [-2.978, -2.148, -1.765], [-1.288, -2.699, 0.352], [-0.703, -0.355, 1.9], [-0.856, -0.407, 4.946], [0.054, 1.994, 0.47], [2.61, 1.762, -0.789], [3.266, 3.944, -1.859], [4.414, 1.138, 0.859], [2.618, -0.007, -2.604], [-2.132, -4.124, 1.567], [0.472, -3.457, -0.413], [0.153, 3.583, 1.763], [-1.31, 2.405, -1.02]]}

Bonds of each atom but hydrogen, with their lengths:
N1: C2 2.184
C2: N1 2.184, C3 2.764
C3: C2 2.764, C4 2.869, H11 2.054, H12 2.063
C4: C3 2.869, S5 3.050, C6 2.852
S5: C4 3.050
C6: C4 2.852, C7 2.859, H13 2.051, H14 2.061
C7: C6 2.859, F8 2.517, F9 2.522, F10 2.534
F8: C7 2.517
F9: C7 2.522
F10: C7 2.534

Double bond: C4=S5
Triple bond: N1#C2

SMILES: N#CCC(=S)CC(F)(F)F

{"atoms": ["C", "C", "C", "C", "C", "C", "N", "C", "C", "C", "H", "H", "H", "H", "H", "H", "H", "H", "H", "H", "H", "H", "H"],
 "positions": [[5.271, -2.875, -6.407], [3.951, -2.799, -4.266], [1.336, -1.719, -4.043], [1.304, 0.54, -2.337], [-0.028, 0.708, -0.192], [0.056, 2.987, 1.359], [-1.11, 3.413, 3.432], [-2.633, 1.532, 4.544], [-1.662, -0.522, 5.647], [-5.385, 2.184, 4.557], [7.162, -3.641, -6.464], [4.486, -2.173, -8.16], [4.785, -3.509, -2.534], [0.035, -3.14, -3.304], [0.672, -1.181, -5.923], [2.501, 2.115, -2.889], [-1.213, -0.842, 0.427], [1.224, 4.518, 0.636], [0.349, -0.874, 5.637], [-2.871, -1.828, 6.645], [-6.091, 2.33, 2.626], [-6.473, 0.763, 5.562], [-5.665, 4.018, 5.45]]}

Bonds of each atom but hydrogen, with their lengths:
C1: C2 2.516, H11 2.041, H12 2.045
C2: C1 2.516, C3 2.838, H13 2.049
C3: C2 2.838, C4 2.831, H14 2.063, H15 2.065
C4: C3 2.831, C5 2.531, H16 2.054
C5: C4 2.531, C6 2.758, H17 2.047
C6: C5 2.758, N7 2.416, H18 2.057
N7: C6 2.416, C8 2.664
C8: N7 2.664, C9 2.526, C10 2.828
C9: C8 2.526, H19 2.042, H20 2.040
C10: C8 2.828, H21 2.061, H22 2.053, H23 2.059

Double bonds: C1=C2, C4=C5, C6=N7, C8=C9

SMILES: C=CC/C=C/C=N\C(=C)C

{"atoms": ["C", "C", "O", "C", "C", "N", "C", "N", "C", "C", "C", "C", "C", "C", "N", "C", "C", "H", "H", "H", "H", "H", "H", "H", "H", "H", "H", "H", "H", "H"],
 "positions": [[0.461, -2.928, -5.178], [1.432, -3.26, -2.529], [1.076, -5.187, -1.338], [2.874, -1.033, -1.458], [3.358, -1.139, 1.412], [4.949, -3.231, 2.246], [4.685, 1.228, 2.066], [5.699, 3.11, 2.522], [0.878, -1.278, 2.962], [-1.141, 0.522, 2.098], [-1.016, 3.094, 2.681], [-2.841, 4.758, 1.801], [-4.835, 3.86, 0.327], [-6.725, 5.573, -0.591], [-8.251, 6.949, -1.341], [-5.002, 1.29, -0.244], [-3.16, -0.354, 0.642], [-1.026, -1.5, -5.168], [1.957, -2.237, -6.415], [-0.287, -4.703, -5.882], [1.87, 0.698, -1.96], [4.691, -0.942, -2.441], [4.159, -4.86, 1.627], [6.699, -3.094, 1.487], [1.377, -0.942, 4.93], [0.198, -3.213, 2.81], [0.522, 3.802, 3.823], [-2.733, 6.747, 2.253], [-6.567, 0.602, -1.36], [-3.299, -2.349, 0.213]]}

Bonds of each atom but hydrogen, with their lengths:
C1: C2 2.841, H18 2.062, H19 2.061, H20 2.051
C2: C1 2.841, O3 2.293, C4 2.861
O3: C2 2.293
C4: C2 2.861, C5 2.912, H21 2.063, H22 2.068
C5: C4 2.912, N6 2.757, C7 2.791, C9 2.928
N6: C5 2.757, H23 1.913, H24 1.912
C7: C5 2.791, N8 2.186
N8: C7 2.186
C9: C5 2.928, C10 2.840, H25 2.058, H26 2.057
C10: C9 2.840, C11 2.640, C17 2.639
C11: C10 2.640, C12 2.622, H27 2.042
C12: C11 2.622, C13 2.637, H28 2.043
C13: C12 2.637, C14 2.711, C16 2.638
C14: C13 2.711, N15 2.187
N15: C14 2.187
C16: C13 2.638, C17 2.623, H29 2.042
C17: C10 2.639, C16 2.623, H30 2.045

Double bond: C2=O3
Triple bonds: C7#N8, C14#N15
Aromatic bonds: C10:C11, C10:C17, C11:C12, C12:C13, C13:C16, C16:C17

SMILES: CC(=O)C[C@@](N)(C#N)Cc1ccc(C#N)cc1